Calculated electron affinities of radicals (isolated molecules, 298.15 K, ±0.4 kcal/mol)

radical,anion,electron affinity (kcal/mol)
CC#CC=N[NH],CC#CC=N[NH-],36.8